**Computed geometry (isolated molecules, Å, at the energy minimum)**

C=C(C)[C@H](O)/C=C\C(=O)F, C7H9FO2

Rotational constants (GHz): 2.414, 0.779, 0.678

19
C=C(C)[C@H](O)/C=C\C(=O)F
C 1.453 -0.460 -1.959
C 0.580 0.087 -1.111
C -0.734 0.661 -1.548
C 0.872 0.158 0.377
O 2.226 -0.113 0.696
C 0.092 -0.913 1.077
C -1.069 -0.807 1.733
C -1.790 0.456 1.929
O -1.592 1.530 1.464
F -2.822 0.274 2.783
H 2.384 -0.884 -1.614
H 1.242 -0.494 -3.018
H -0.848 0.580 -2.626
H -1.565 0.137 -1.074
H -0.818 1.708 -1.257
H 0.575 1.142 0.744
H 2.769 0.505 0.201
H 0.559 -1.890 1.014
H -1.516 -1.677 2.190

C=C(C)[C@H](O)/C=C\C(=O)O, C7H10O3

Rotational constants (GHz): 3.120, 0.666, 0.644

20
C=C(C)[C@H](O)/C=C\C(=O)O
C -0.577 -1.263 -2.327
C -0.873 -1.065 -1.042
C -2.210 -1.386 -0.449
C 0.146 -0.468 -0.110
O 0.160 -1.239 1.081
C -0.189 0.984 0.176
C 0.590 1.865 0.817
C 1.908 1.527 1.375
O 2.367 0.415 1.522
O 2.591 2.628 1.734
H -1.311 -1.659 -3.015
H 0.406 -1.040 -2.717
H -2.645 -0.513 0.042
H -2.105 -2.154 0.315
H -2.901 -1.733 -1.214
H 1.128 -0.503 -0.589
H 0.949 -0.954 1.556
H -1.141 1.346 -0.194
H 0.274 2.890 0.942
H 3.432 2.322 2.096

C=C(C)[C@H](O)/C=C\C(=O)OC(F)(F)F, C8H9F3O3

Rotational constants (GHz): 1.684, 0.299, 0.282

23
C=C(C)[C@H](O)/C=C\C(=O)OC(F)(F)F
C 2.382 2.240 0.851
C 1.331 1.583 0.357
C 1.013 1.531 -1.106
C 0.383 0.826 1.270
O 0.562 1.135 2.643
C 0.675 -0.640 1.169
C 0.046 -1.572 0.444
C -1.136 -1.309 -0.387
O -1.646 -0.263 -0.660
O -1.625 -2.527 -0.849
C -2.744 -2.513 -1.634
F -3.788 -2.002 -1.003
F -3.010 -3.771 -1.936
F -2.555 -1.842 -2.759
H 3.046 2.787 0.195
H 2.601 2.241 1.908
H 1.059 0.506 -1.478
H 1.719 2.132 -1.674
H 0.002 1.889 -1.300
H -0.641 1.031 0.956
H 0.422 2.080 2.748
H 1.523 -0.946 1.772
H 0.381 -2.598 0.473

C=C(C)[C@H](O)/C=C/C(=O)P(C)C, C9H15O2P

Rotational constants (GHz): 1.846, 0.331, 0.308

27
C=C(C)[C@H](O)/C=C/C(=O)P(C)C
C -3.964 -0.697 -1.546
C -2.713 -1.025 -1.215
C -2.344 -2.336 -0.588
C -1.581 -0.055 -1.478
O -0.638 -0.602 -2.390
C -0.872 0.293 -0.210
C 0.418 0.053 0.031
C 1.027 0.430 1.333
O 0.362 0.805 2.282
P 2.864 0.210 1.461
C 3.377 1.342 0.101
C 3.160 1.261 2.927
H -4.787 -1.375 -1.369
H -4.193 0.261 -1.992
H -3.202 -3.004 -0.553
H -1.977 -2.185 0.427
H -1.542 -2.816 -1.148
H -2.012 0.866 -1.890
H -1.118 -0.848 -3.184
H -1.473 0.757 0.564
H 1.043 -0.406 -0.723
H 2.934 2.332 0.201
H 3.099 0.920 -0.863
H 4.462 1.434 0.125
H 2.740 0.771 3.802
H 2.696 2.240 2.820
H 4.234 1.373 3.072

C=C(C)[C@H](O)/C=C\C(=O)P(C)C, C9H15O2P

Rotational constants (GHz): 1.659, 0.383, 0.368

27
C=C(C)[C@H](O)/C=C\C(=O)P(C)C
C 3.015 -2.229 -0.928
C 2.128 -1.459 -0.294
C 2.328 0.012 -0.089
C 0.837 -2.037 0.256
O 0.833 -3.456 0.287
C -0.292 -1.667 -0.658
C -1.156 -0.648 -0.548
C -1.227 0.326 0.568
O -0.433 0.355 1.494
P -2.694 1.467 0.522
C -2.297 2.356 -1.044
C -2.120 2.687 1.756
H 3.935 -1.808 -1.309
H 2.836 -3.282 -1.086
H 3.291 0.327 -0.484
H 1.544 0.582 -0.590
H 2.271 0.269 0.968
H 0.663 -1.622 1.250
H 1.588 -3.734 0.810
H -0.377 -2.330 -1.513
H -1.912 -0.538 -1.316
H -1.273 2.729 -1.057
H -2.981 3.199 -1.135
H -2.456 1.706 -1.902
H -2.145 2.234 2.744
H -2.798 3.540 1.748
H -1.104 3.020 1.551

C=C(C)[C@H](O)/C=C/C(=O)[S@@](C)=O, C8H12O3S

Rotational constants (GHz): 1.658, 0.356, 0.341

24
C=C(C)[C@H](O)/C=C/C(=O)[S@@](C)=O
C 1.970 1.893 2.535
C 1.418 1.515 1.381
C 0.450 2.362 0.612
C 1.767 0.169 0.780
O 2.351 0.307 -0.504
C 0.548 -0.685 0.656
C 0.059 -1.149 -0.498
C -1.167 -1.958 -0.478
O -1.811 -2.292 0.486
S -1.729 -2.552 -2.146
C -3.297 -1.672 -2.031
O -0.912 -1.887 -3.188
H 1.737 2.848 2.983
H 2.663 1.250 3.062
H -0.538 1.899 0.598
H 0.767 2.466 -0.425
H 0.361 3.351 1.057
H 2.459 -0.339 1.462
H 3.120 0.873 -0.413
H 0.035 -0.919 1.583
H 0.520 -0.946 -1.452
H -3.093 -0.603 -1.998
H -3.816 -2.008 -1.137
H -3.861 -1.922 -2.925